Reaction enthalpies from bond strengths, computed (isolated molecules, 298.15 K, bond dissociation enthalpies in kJ/mol, machine-learned potential, ±2 kJ/mol)

C=CCCCOS(C)(=O)=O + hydrogen bromide (Br) -> C=CCBr + CCOS(C)(=O)=O: ΔH 19 kJ/mol
  broken: C-C in C=CCCCOS(C)(=O)=O 321, Br-H in hydrogen bromide (Br) 365
  formed: C-Br in C=CCBr 235, C-H in CCOS(C)(=O)=O 432